Reaction enthalpies from bond strengths (computed, isolated molecules, 298.15 K, bond dissociation enthalpies in kcal/mol, ±0.6 kcal/mol)

CCC1CCN(c2ccccc2)C(=O)C1 + chloromethane, CCl → toluene, Cc1ccccc1 + CCC1CCN(Cl)C(=O)C1: ΔH 21.8 kcal/mol
  broken: C-N in CCC1CCN(c2ccccc2)C(=O)C1 104.3, C-Cl in chloromethane, CCl 83.6
  formed: C-C in toluene, Cc1ccccc1 103.0, N-Cl in CCC1CCN(Cl)C(=O)C1 63.1

NC(S)C(=O)OCC(F)(F)F + hydrogen fluoride, F → NC(F)C(=O)OCC(F)(F)F + hydrogen sulfide, S: ΔH 3.5 kcal/mol
  broken: C-S in NC(S)C(=O)OCC(F)(F)F 54.4, F-H in hydrogen fluoride, F 136.3
  formed: C-F in NC(F)C(=O)OCC(F)(F)F 96.3, S-H in hydrogen sulfide, S 90.9

COc1ccc(C2CCC(CCl)C2)cc1 + chloromethane, CCl → methane, C + COc1ccc(C2CC(CCl)CC2Cl)cc1: ΔH -7.5 kcal/mol
  broken: H-C in COc1ccc(C2CCC(CCl)C2)cc1 96.6, C-Cl in chloromethane, CCl 83.6
  formed: H-C in methane, C 104.7, C-Cl in COc1ccc(C2CC(CCl)CC2Cl)cc1 83.0